**Conformers (calculated, gas phase, atoms numbered as in the SMILES, hydrogens last, from a machine-learned potential, ±0.4 kJ/mol)**

**CN(/C=C/C(F)(F)F)CC(C)(C)C**

conformer,shape,ΔE (kJ/mol)
1,C1-N2-C3-C4 3°; C3-C4-C5-F6 119°; C1-N2-C9-C10 -87°; N2-C9-C10-C11 180°,0.0
2,C1-N2-C3-C4 -164°; C3-C4-C5-F6 -3°; C1-N2-C9-C10 -104°; N2-C9-C10-C11 177°,5.2

**CC(=O)N[C@@H](N)C[P@@](C)c1ccncn1**

conformer,shape,ΔE (kJ/mol)
1,C1-C2-N4-C5 179°; C2-N4-C5-N6 67°; N4-C5-N6-H21 56°; N4-C5-C7-P8 62°; C5-C7-P8-C9 153°; hydrogen bond N4-H···N15 2.01 Å,0.0
2,C1-C2-N4-C5 179°; C2-N4-C5-N6 165°; N4-C5-N6-H21 159°; N4-C5-C7-P8 -63°; C5-C7-P8-C9 159°; hydrogen bond N6-H···N15 2.19 Å,9.8
3,C1-C2-N4-C5 171°; C2-N4-C5-N6 138°; N4-C5-N6-H21 -54°; N4-C5-C7-P8 52°; C5-C7-P8-C9 75°,15.7
4,C1-C2-N4-C5 -172°; C2-N4-C5-N6 114°; N4-C5-N6-H21 -66°; N4-C5-C7-P8 85°; C5-C7-P8-C9 -47°,16.3
5,C1-C2-N4-C5 174°; C2-N4-C5-N6 67°; N4-C5-N6-H21 -59°; N4-C5-C7-P8 53°; C5-C7-P8-C9 70°,16.3

**CC(=O)N[C@@H](N)C[P@](C)c1ccncn1**

conformer,shape,ΔE (kJ/mol)
1,C1-C2-N4-C5 178°; C2-N4-C5-N6 64°; N4-C5-N6-H21 56°; N4-C5-C7-P8 -67°; C5-C7-P8-C9 -151°; hydrogen bond N4-H···N15 2.03 Å,0.0
2,C1-C2-N4-C5 -179°; C2-N4-C5-N6 73°; N4-C5-N6-H21 58°; N4-C5-C7-P8 64°; C5-C7-P8-C9 35°; hydrogen bond N4-H···N15 2.25 Å,7.8
3,C1-C2-N4-C5 -177°; C2-N4-C5-N6 165°; N4-C5-N6-H21 -98°; N4-C5-C7-P8 166°; C5-C7-P8-C9 -149°; hydrogen bond N6-H···N15 2.14 Å,12.5
4,C1-C2-N4-C5 176°; C2-N4-C5-N6 143°; N4-C5-N6-H21 169°; N4-C5-C7-P8 59°; C5-C7-P8-C9 175°,14.3
5,C1-C2-N4-C5 177°; C2-N4-C5-N6 163°; N4-C5-N6-H21 -78°; N4-C5-C7-P8 168°; C5-C7-P8-C9 -86°,17.2

**O=C(/C=C\c1ccc([N+](=O)[O-])cc1)OCC(F)F**

conformer,shape,ΔE (kJ/mol)
1,O1-C2-C3-C4 0°; C3-C4-C5-C6 39°; C7-C8-N9-O10 -179°; O1-C2-O14-C15 -1°; C2-O14-C15-C16 80°,0.0
2,O1-C2-C3-C4 -161°; C3-C4-C5-C6 44°; C7-C8-N9-O10 0°; O1-C2-O14-C15 0°; C2-O14-C15-C16 76°,1.0
3,O1-C2-C3-C4 0°; C3-C4-C5-C6 -144°; C7-C8-N9-O10 3°; O1-C2-O14-C15 -1°; C2-O14-C15-C16 180°,1.6
4,O1-C2-C3-C4 155°; C3-C4-C5-C6 -45°; C7-C8-N9-O10 179°; O1-C2-O14-C15 -2°; C2-O14-C15-C16 -174°,2.9
5,O1-C2-C3-C4 166°; C3-C4-C5-C6 -50°; C7-C8-N9-O10 -179°; O1-C2-O14-C15 -3°; C2-O14-C15-C16 83°,4.6

**N=C(C[C@@H]1CO1)OCF**

conformer,shape,ΔE (kJ/mol)
1,N1-C2-C3-C4 43°; C2-C3-C4-C5 26°; N1-C2-O7-C8 -2°; C2-O7-C8-F9 -83°; hydrogen bond N1-H···O6 2.17 Å,0.0
2,N1-C2-C3-C4 -23°; C2-C3-C4-C5 142°; N1-C2-O7-C8 -2°; C2-O7-C8-F9 -178°,1.3
3,N1-C2-C3-C4 113°; C2-C3-C4-C5 -94°; N1-C2-O7-C8 -5°; C2-O7-C8-F9 -83°,1.7
4,N1-C2-C3-C4 44°; C2-C3-C4-C5 24°; N1-C2-O7-C8 2°; C2-O7-C8-F9 177°; hydrogen bond N1-H···O6 2.19 Å,4.0
5,N1-C2-C3-C4 -109°; C2-C3-C4-C5 -91°; N1-C2-O7-C8 0°; C2-O7-C8-F9 179°,5.0

**COC(=O)Cc1cnncn1**

conformer,shape,ΔE (kJ/mol)
1,C1-O2-C3-O4 -1°; O2-C3-C5-C6 163°; C3-C5-C6-C7 60°,0.0
2,C1-O2-C3-O4 -1°; O2-C3-C5-C6 -47°; C3-C5-C6-C7 85°,3.0
3,C1-O2-C3-O4 178°; O2-C3-C5-C6 173°; C3-C5-C6-C7 57°,32.3